A distorted molecule: computed positions (Å) and forces (eV/Å, ±0.009); atoms in the order of the SMILES, hydrogens last

CC#C/C=C/[C@H](C=O)C1CC1

Energy above the relaxed shape: 1.782 eV

atom x y z Fx Fy Fz
C1 1.993 3.767 2.757 -0.610 0.908 -2.262
C2 1.345 2.723 1.965 -2.794 -5.098 -3.544
C3 0.770 1.772 1.298 3.735 5.558 3.898
C4 0.194 0.733 0.585 -3.011 -1.364 -0.688
C5 0.780 -0.036 -0.363 0.406 1.475 1.017
C6 0.134 -1.092 -1.147 0.107 2.025 -1.439
C7 0.285 -0.655 -2.726 0.448 -3.004 4.581
O8 0.993 -1.339 -3.383 0.765 -0.019 -1.962
C9 -1.287 -1.221 -0.809 0.709 -5.250 0.186
C10 -1.916 -2.602 -1.169 2.632 -1.257 0.080
C11 -1.706 -2.238 0.242 -1.522 2.377 2.569
H12 1.223 4.546 2.864 0.536 0.063 0.231
H13 2.222 3.359 3.696 0.716 -0.209 1.282
H14 2.867 4.186 2.180 -0.787 -0.455 0.956
H15 -0.945 0.553 0.793 2.205 0.270 -0.307
H16 1.815 0.164 -0.577 0.402 -0.004 -0.034
H17 0.721 -1.972 -0.944 -0.098 -0.733 -0.549
H18 -0.320 0.158 -2.977 -0.945 1.682 -1.061
H19 -1.956 -0.500 -0.962 -2.024 3.177 -0.610
H20 -2.940 -2.552 -1.440 -0.471 -0.512 -0.707
H21 -1.166 -3.433 -1.548 -2.027 1.877 0.366
H22 -0.950 -2.547 0.950 0.305 -0.655 -0.570
H23 -2.602 -1.875 0.889 1.322 -0.852 -1.432

Bond to hydrogen, length, relaxed length, force on H away from its neighbour:
C1–H12 1.101 1.088 -0.308
C1–H13 1.049 1.089 1.385
C1–H14 1.128 1.089 -1.268
C4–H15 1.172 1.083 -2.239
C5–H16 1.076 1.084 0.393
C6–H17 1.077 1.094 0.442
C7–H18 1.044 1.106 2.112
C9–H19 0.995 1.083 3.755
C10–H20 1.060 1.079 0.611
C10–H21 1.182 1.080 -2.724
C11–H22 1.081 1.080 0.027
C11–H23 1.163 1.079 -2.081